## Isomers, computed (isolated molecules, 298.15 K, ±0.01 eV)

### C11H15N3O

isomer,ΔH relative to the lowest isomer listed (eV)
CN(/C=C/C(N)=O)Cc1ccc(N)cc1,0.000
CN(/C=C\C(N)=O)Cc1ccc(N)cc1,0.214

### C10H10O2

isomer,ΔH relative to the lowest isomer listed (eV)
C=C/C=C(/C)C(=O)c1ccco1,0.074
C=C/C=C(\C)C(=O)c1ccco1,0.000

### C16H25N5O2

isomer,ΔH relative to the lowest isomer listed (eV)
C=C[C@]1(N(C)CC#Cn2nnc(C)n2)COCCC[C@]1(C)OC,0.000
C=C[C@]1(N(C)CC#Cn2nnc(C)n2)COCCC[C@@]1(C)OC,0.054

### C5H11FN2O

isomer,ΔH relative to the lowest isomer listed (eV)
CO/C(CCF)=N\CN,0.146
CO/C(CCF)=N/CN,0.000